Effects of one substituent, calculated (gas phase, 298.15 K, from a machine-learned potential, ±0.5 kcal/mol):

**Bond dissociation enthalpy**

substituent: molecule, product, bond dissociation enthalpy (kcal/mol)
- dimethylphosphino: CP(C)CC(=O)CC(O)C=O, CP(C)CC(=O)CC([O])C=O + [H], 107.9
- 4-aminophenyl: Nc1ccc(CC(=O)CC(O)C=O)cc1, Nc1ccc(CC(=O)CC([O])C=O)cc1 + [H], 107.2
- trimethylsilyl: C[Si](C)(C)CC(=O)CC(O)C=O, C[Si](C)(C)CC(=O)CC([O])C=O + [H], 107.9
- H: CC(=O)CC(O)C=O, CC(=O)CC([O])C=O + [H], 107.2
- acetamido: CC(=O)NCC(=O)CC(O)C=O, CC(=O)NCC(=O)CC([O])C=O + [H], 106.8
- phenoxy: O=CC(O)CC(=O)COc1ccccc1, [O]C(C=O)CC(=O)COc1ccccc1 + [H], 108.0
- chloromethyl: O=CC(O)CC(=O)CCCl, [O]C(C=O)CC(=O)CCCl + [H], 108.1

**Hydrolysis of the C(=O)-N bond with O**

substituent: molecule, product, reaction enthalpy (kcal/mol)
- tert-butyl: CN(CBr)C(=O)CC(C)(C)C, CC(C)(C)CC(=O)O + CNCBr, 1.7
- ethyl: CCCC(=O)N(C)CBr, CCCC(=O)O + CNCBr, 1.9
- formyl: CN(CBr)C(=O)CC=O, CNCBr + O=CCC(=O)O, 3.0
- cyclopropyl: CN(CBr)C(=O)CC1CC1, CNCBr + O=C(O)CC1CC1, 2.0
- bromo: CN(CBr)C(=O)CBr, CNCBr + O=C(O)CBr, 3.2
- chloro: CN(CBr)C(=O)CCl, CNCBr + O=C(O)CCl, 3.5
- amino: CN(CBr)C(=O)CN, CNCBr + NCC(=O)O, 1.9
- hydroxymethyl: CN(CBr)C(=O)CCO, CNCBr + O=C(O)CCO, 2.7
- methoxy: COCC(=O)N(C)CBr, CNCBr + COCC(=O)O, 3.1
- methoxycarbonyl: COC(=O)CC(=O)N(C)CBr, CNCBr + COC(=O)CC(=O)O, 2.6
- methylthio: CSCC(=O)N(C)CBr, CNCBr + CSCC(=O)O, 3.6
- cyano: CN(CBr)C(=O)CC#N, CNCBr + N#CCC(=O)O, 3.6
- methyl: CCC(=O)N(C)CBr, CCC(=O)O + CNCBr, 1.8
- phenyl: CN(CBr)C(=O)Cc1ccccc1, CNCBr + O=C(O)Cc1ccccc1, 3.5
- fluoro: CN(CBr)C(=O)CF, CNCBr + O=C(O)CF, 2.6
- hydroxy: CN(CBr)C(=O)CO, CNCBr + O=C(O)CO, 3.1
- nitro: CN(CBr)C(=O)C[N+](=O)[O-], CNCBr + O=C(O)C[N+](=O)[O-], 2.6
- dimethylamino: CN(C)CC(=O)N(C)CBr, CN(C)CC(=O)O + CNCBr, 2.9
- trimethylsilyl: CN(CBr)C(=O)C[Si](C)(C)C, CNCBr + C[Si](C)(C)CC(=O)O, 1.8
- acetoxy: CC(=O)OCC(=O)N(C)CBr, CC(=O)OCC(=O)O + CNCBr, 2.2

**Proton affinity**

substituent: molecule, product, proton affinity (kcal/mol)
- trifluoromethyl: CSC(=O)C(=O)C(F)(F)F, CSC(=[OH+])C(=O)C(F)(F)F, 186.4
- ethyl: CCC(=O)C(=O)SC, CCC(=O)C(=[OH+])SC, 198.5
- H: CSC(=O)C=O, CSC(=[OH+])C=O, 195.0
- benzyl: CSC(=O)C(=O)Cc1ccccc1, CSC(=[OH+])C(=O)Cc1ccccc1, 201.1
- hydroxy: CSC(=O)C(=O)O, CSC(=[OH+])C(=O)O, 192.8
- carboxy: CSC(=O)C(=O)C(=O)O, CSC(=[OH+])C(=O)C(=O)O, 197.2
- acetyl: CSC(=O)C(=O)C(C)=O, CSC(=[OH+])C(=O)C(C)=O, 201.0
- fluoromethyl: CSC(=O)C(=O)CF, CSC(=[OH+])C(=O)CF, 191.3
- amino: CSC(=O)C(N)=O, CSC(=[OH+])C(N)=O, 195.8
- trifluoromethoxy: CSC(=O)C(=O)OC(F)(F)F, CSC(=[OH+])C(=O)OC(F)(F)F, 189.3
- cyano: CSC(=O)C(=O)C#N, CSC(=[OH+])C(=O)C#N, 183.8